Enthalpies of homolysis of CCCC(C)(C)OC(C)=O, computed (gas phase, 298.15 K, ±0.5 kcal/mol)

bond	radicals formed	enthalpy of homolysis (kcal/mol)
C-C	[CH2]CC + C[C](C)OC(C)=O	87.8
C-C	CCC[C](C)OC(C)=O + [CH3] (methyl radical)	88.4
C-O	CCC[C](C)C + CC([O])=O	88.5
C-C	[CH2]C (ethyl radical) + [CH2]C(C)(C)OC(C)=O	88.9
C-C	[CH3] (methyl radical) + [CH2]CC(C)(C)OC(C)=O	89.0
C-C	CCCC(C)(C)O[C]=O + [CH3] (methyl radical)	91.4
C-H	C[CH]CC(C)(C)OC(C)=O + [H] (hydrogen atom)	98.3
C-H	[CH2]C(=O)OC(C)(C)CCC + [H] (hydrogen atom)	98.7
C-O	CCCC(C)(C)[O] + C[C]=O (acetyl radical)	98.9
C-H	CC[CH]C(C)(C)OC(C)=O + [H] (hydrogen atom)	99.0
C-H	[CH2]CCC(C)(C)OC(C)=O + [H] (hydrogen atom)	101.6
C-H	[CH2]C(C)(CCC)OC(C)=O + [H] (hydrogen atom)	102.6